Computed conformers (gas phase, atoms numbered as in the SMILES, hydrogens last, machine-learned potential, ±0.004 eV)

OC[C@@H](F)c1ncsn1

conformer,shape,relative energy (eV)
1,H10-O1-C2-C3 -60°; O1-C2-C3-F4 61°; C2-C3-C5-N6 -57°,0.000
2,H10-O1-C2-C3 63°; O1-C2-C3-F4 168°; C2-C3-C5-N6 31°; hydrogen bond O1-H···N6 2.09 Å,0.015
3,H10-O1-C2-C3 55°; O1-C2-C3-F4 -64°; C2-C3-C5-N6 68°,0.019
4,H10-O1-C2-C3 -60°; O1-C2-C3-F4 61°; C2-C3-C5-N6 121°,0.022
5,H10-O1-C2-C3 -62°; O1-C2-C3-F4 -61°; C2-C3-C5-N6 169°; hydrogen bond O1-H···N9 2.12 Å,0.032

14
OC[C@@H](F)c1ncsn1 conformer 1, 0.000 eV
O -1.431 2.316 1.042
C -0.478 1.289 0.891
C -0.923 0.282 -0.146
F -1.052 0.960 -1.357
C 0.062 -0.830 -0.318
N 1.360 -0.553 -0.648
C 2.007 -1.686 -0.725
S 1.013 -3.027 -0.381
N -0.307 -2.079 -0.135
H -1.523 2.751 0.191
H 0.501 1.678 0.602
H -0.386 0.793 1.856
H -1.899 -0.130 0.102
H 3.054 -1.763 -0.973

14
OC[C@@H](F)c1ncsn1 conformer 2, 0.015 eV
O 1.770 0.597 -1.236
C 0.808 -0.385 -1.535
C -0.584 0.041 -1.086
F -1.511 -0.820 -1.632
C -0.736 0.034 0.412
N 0.353 0.308 1.197
C -0.021 0.259 2.451
S -1.669 -0.118 2.610
N -1.891 -0.213 0.985
H 1.787 0.675 -0.275
H 0.784 -0.501 -2.616
H 1.053 -1.354 -1.090
H -0.787 1.044 -1.465
H 0.645 0.433 3.282

14
OC[C@@H](F)c1ncsn1 conformer 3, 0.019 eV
O 1.303 -1.735 -0.099
C 0.076 -1.554 -0.765
C -0.884 -0.709 0.049
F -1.176 -1.395 1.213
C -0.297 0.629 0.386
N -0.091 1.507 -0.642
C 0.451 2.587 -0.143
S 0.676 2.478 1.541
N 0.041 0.961 1.608
H 1.115 -2.101 0.769
H 0.289 -1.044 -1.702
H -0.411 -2.508 -0.981
H -1.814 -0.566 -0.504
H 0.721 3.450 -0.731

14
OC[C@@H](F)c1ncsn1 conformer 4, 0.022 eV
O 0.267 0.733 -2.846
C 0.100 -0.069 -1.700
C 0.026 0.774 -0.447
F -1.083 1.609 -0.570
C -0.118 -0.062 0.787
N 0.820 0.013 1.779
C 0.474 -0.820 2.727
S -0.970 -1.646 2.365
N -1.132 -0.892 0.917
H -0.488 1.322 -2.899
H -0.801 -0.685 -1.757
H 0.966 -0.725 -1.639
H 0.903 1.411 -0.352
H 1.037 -0.963 3.635

OC[C@@H](/N=C\c1cncnc1)c1c[nH]nn1

conformer,shape,relative energy (eV)
1,H17-O1-C2-C3 47°; O1-C2-C3-N4 -55°; C2-C3-N4-C5 -131°; N4-C5-C6-C7 141°; C2-C3-C12-C13 -26°; hydrogen bond O1-H···N4 2.23 Å,0.000
2,H17-O1-C2-C3 55°; O1-C2-C3-N4 169°; C2-C3-N4-C5 -96°; N4-C5-C6-C7 31°; C2-C3-C12-C13 -129°; hydrogen bond O1-H···N16 2.08 Å,0.058
3,H17-O1-C2-C3 -55°; O1-C2-C3-N4 56°; C2-C3-N4-C5 171°; N4-C5-C6-C7 69°; C2-C3-C12-C13 111°,0.136

OC[C@@H](/N=N/[C@@H]1CCO[C@@H]2CCC[C@H]12)n1nc(Cl)cc1Cl

conformer,shape,relative energy (eV)
1,H22-O1-C2-C3 -60°; O1-C2-C3-N4 -57°; C2-C3-N4-N5 114°; N4-N5-C6-C7 -7°; C2-C3-N15-N16 -31°; N5 on C6 equatorial; C11 on C10 equatorial; C13 on C14 axial; hydrogen bond O1-H···N16 2.04 Å,0.000
2,H22-O1-C2-C3 74°; O1-C2-C3-N4 -176°; C2-C3-N4-N5 -88°; N4-N5-C6-C7 10°; C2-C3-N15-N16 -16°; N5 on C6 equatorial; C11 on C10 equatorial; C13 on C14 axial; hydrogen bond O1-H···N16 2.20 Å,0.053
3,H22-O1-C2-C3 -62°; O1-C2-C3-N4 -52°; C2-C3-N4-N5 -93°; N4-N5-C6-C7 -130°; C2-C3-N15-N16 -23°; N5 on C6 equatorial; C11 on C10 equatorial; C13 on C14 axial; hydrogen bond O1-H···N16 2.08 Å,0.068
4,H22-O1-C2-C3 -61°; O1-C2-C3-N4 -51°; C2-C3-N4-N5 -83°; N4-N5-C6-C7 -119°; C2-C3-N15-N16 -26°; N5 on C6 equatorial; C11 on C10 equatorial; C13 on C14 axial; hydrogen bond O1-H···N16 2.07 Å,0.068
5,H22-O1-C2-C3 -67°; O1-C2-C3-N4 72°; C2-C3-N4-N5 -19°; N4-N5-C6-C7 -119°; C2-C3-N15-N16 108°; N5 on C6 equatorial; C11 on C10 equatorial; C13 on C14 axial; hydrogen bond O1-H···N5 2.14 Å,0.141